Reaction thermochemistry, computed (isolated molecules, 298.15 K, ±0.7 kcal/mol):

reaction: type | reaction enthalpy (kcal/mol) | ΔG (kcal/mol)
CC(C)(C)CC(N)(C#N)CCO + methane (C) = isobutane (CC(C)C) + CCC(N)(C#N)CCO: exchange of groups with methane | 0.9 | -2.0
CC(C)(C)CC(N)(C#N)CCO = CC(C)(C)CC(N)(C#N)CC=O + hydrogen ([H][H]): loss of hydrogen from the alcohol | 20.1 | 11.1
CC(C)(C)CC(N)(C#N)CCO + chlorine (ClCl) = CC(C)(C)CC(N)(C#N)CC(O)Cl + hydrogen chloride (Cl): chlorination of a saturated carbon | -31.7 | -30.5
CC(C)(C)CC(N)(C#N)CCO = C=CC(N)(C#N)CC(C)(C)C + water (O): loss of water | 11.0 | -1.0
CN(CCN)C(=O)CCN + chlorine (ClCl) = CN(CCN)C(=O)C(Cl)CN + hydrogen chloride (Cl): chlorination of a saturated carbon | -28.9 | -28.3
CN(CCN)C(=O)CCN + methane (C) = CCN(C)C(=O)CCN + methylamine (CN): exchange of groups with methane | 5.0 | 2.6
CN(CCN)C(=O)CCN + chlorine (ClCl) = CN(CCN)C(=O)CC(N)Cl + hydrogen chloride (Cl): chlorination of a saturated carbon | -35.1 | -33.5
CN(CCN)C(=O)CCN + water (O) = CNCCN + NCCC(=O)O: hydrolysis of the C(=O)-N bond | 5.8 | 4.2
CN(CS)C(=O)CCC#N + methane (C) = CCCC#N + CN(C=O)CS: exchange of groups with methane | 6.5 | 4.4
CN(CS)C(=O)CCC#N + chlorine (ClCl) = CN(CS)C(=O)C(Cl)CC#N + hydrogen chloride (Cl): chlorination of a saturated carbon | -25.3 | -24.3
CN(CS)C(=O)CCC#N + chlorine (ClCl) = CN(CS)C(=O)CC(Cl)C#N + hydrogen chloride (Cl): chlorination of a saturated carbon | -22.9 | -22.0
CN(CS)C(=O)CCC#N + water (O) = CN(CS)C(=O)CCC(N)=O: addition of water to the C≡N bond | -19.4 | -7.3
CC(=O)NCCC(C)C(C)=O + hydrogen ([H][H]) = CC(=O)NCCC(C)C(C)O: hydrogenation of the C=O bond | -11.8 | -2.7
CC(=O)NCCC(C)C(C)=O + methane (C) = acetone (CC(C)=O) + CCCCNC(C)=O: exchange of groups with methane | 6.1 | 3.0
CC(=O)NCCC(C)C(C)=O + hydrogen cyanide (C#N) = CC(=O)NCCC(C)C(C)(O)C#N: addition of hydrogen cyanide to the carbonyl group | -8.7 | 3.7
CC(=O)NCCC(C)C(C)=O + methane (C) = 2-butanone (CCC(C)=O) + CCCNC(C)=O: exchange of groups with methane | 5.9 | 1.8